## Conformers of C#Cc1ccccc1/C=N\c1csnn1, computed (isolated molecules, atoms numbered as in the SMILES, hydrogens last, ±0.4 kJ/mol)

conformer: shape, relative energy (kJ/mol)
- 1: C7-C8-C9-N10 -39°; C9-N10-C11-C12 137°, 0.0
- 2: C7-C8-C9-N10 42°; C9-N10-C11-C12 76°, 0.6
- 3: C7-C8-C9-N10 130°; C9-N10-C11-C12 149°, 2.4